Conformers, computed (gas phase, atoms numbered as in the SMILES, hydrogens last, machine-learned potential, ±0.4 kJ/mol):

C[S@](=O)/C=C\C=C\CN

conformer: shape | ΔE (kJ/mol)
1: C1-S2-C4-C5 -114°; C4-C5-C6-C7 178°; C6-C7-C8-N9 -5°; C7-C8-N9-H19 174° | 0.00
2: C1-S2-C4-C5 -117°; C4-C5-C6-C7 177°; C6-C7-C8-N9 -1°; C7-C8-N9-H19 59° | 0.09
3: C1-S2-C4-C5 -116°; C4-C5-C6-C7 178°; C6-C7-C8-N9 -125°; C7-C8-N9-H19 -175° | 0.19
4: C1-S2-C4-C5 -118°; C4-C5-C6-C7 178°; C6-C7-C8-N9 125°; C7-C8-N9-H19 -68° | 0.44
5: C1-S2-C4-C5 -115°; C4-C5-C6-C7 177°; C6-C7-C8-N9 -119°; C7-C8-N9-H19 -64° | 1.13

C[S@](=O)[C@H](O)CC(=O)CC=O

1: C1-S2-C4-O5 -76°; S2-C4-O5-H16 -82°; S2-C4-C6-C7 59°; C4-C6-C7-O8 51°; C6-C7-C9-C10 -63°; hydrogen bond O5-H···O8 1.99 Å | 0.00
2: C1-S2-C4-O5 73°; S2-C4-O5-H16 34°; S2-C4-C6-C7 -63°; C4-C6-C7-O8 -3°; C6-C7-C9-C10 -77°; hydrogen bond O5-H···O3 1.93 Å | 2.74
3: C1-S2-C4-O5 -76°; S2-C4-O5-H16 -78°; S2-C4-C6-C7 60°; C4-C6-C7-O8 42°; C6-C7-C9-C10 -177°; hydrogen bond O5-H···O8 1.98 Å | 3.71

C[S@](=O)[C@@H](O)CC(=O)CC=O

1: C1-S2-C4-O5 35°; S2-C4-O5-H16 88°; S2-C4-C6-C7 -72°; C4-C6-C7-O8 -52°; C6-C7-C9-C10 -167°; hydrogen bond O5-H···O8 1.84 Å | 0.00
2: C1-S2-C4-O5 77°; S2-C4-O5-H16 30°; S2-C4-C6-C7 73°; C4-C6-C7-O8 1°; C6-C7-C9-C10 -73°; hydrogen bond O5-H···O3 1.91 Å | 0.95
3: C1-S2-C4-O5 76°; S2-C4-O5-H16 31°; S2-C4-C6-C7 72°; C4-C6-C7-O8 9°; C6-C7-C9-C10 -169°; hydrogen bond O5-H···O3 1.93 Å | 2.58
4: C1-S2-C4-O5 78°; S2-C4-O5-H16 29°; S2-C4-C6-C7 73°; C4-C6-C7-O8 1°; C6-C7-C9-C10 172°; hydrogen bond O5-H···O3 1.90 Å | 3.66
5: C1-S2-C4-O5 74°; S2-C4-O5-H16 31°; S2-C4-C6-C7 176°; C4-C6-C7-O8 -133°; C6-C7-C9-C10 -84°; hydrogen bond O5-H···O3 1.92 Å | 3.97

N[C@H]1C=C1F

1: H6-N1-C2-C3 -47° | 0.00
2: H6-N1-C2-C3 106° | 3.31

9
N[C@H]1C=C1F conformer 1, 0.00 kJ/mol
N 0.331 -1.082 -0.891
C 0.104 -0.390 0.352
C 0.597 1.055 0.502
C -0.677 0.844 0.473
F -1.881 1.383 0.455
H 0.078 -0.499 -1.678
H -0.218 -1.930 -0.941
H 0.202 -1.067 1.196
H 1.464 1.686 0.533

9
N[C@H]1C=C1F conformer 2, 3.31 kJ/mol
N -0.943 0.438 -0.913
C -0.180 -0.387 -0.003
C 1.344 -0.146 0.111
C 0.580 0.246 1.066
F 0.457 0.859 2.223
H -1.196 -0.087 -1.738
H -1.806 0.740 -0.481
H -0.535 -1.408 0.129
H 2.281 -0.255 -0.395

S=C(NCl)N[C@H]1CO1

1: S1-C2-N3-Cl4 156°; S1-C2-N5-C6 -3°; C2-N5-C6-C7 115° | 0.00
2: S1-C2-N3-Cl4 -158°; S1-C2-N5-C6 -6°; C2-N5-C6-C7 170° | 0.96
3: S1-C2-N3-Cl4 -135°; S1-C2-N5-C6 -160°; C2-N5-C6-C7 173° | 14.49
4: S1-C2-N3-Cl4 133°; S1-C2-N5-C6 156°; C2-N5-C6-C7 140° | 14.74
5: S1-C2-N3-Cl4 -11°; S1-C2-N5-C6 -158°; C2-N5-C6-C7 -145°; hydrogen bond N3-H···O8 2.17 Å | 16.33

13
S=C(NCl)N[C@H]1CO1 conformer 1, 0.00 kJ/mol
S -2.347 -0.720 0.124
C -0.742 -1.084 0.296
N -0.405 -2.256 0.955
Cl 1.123 -2.985 0.638
N 0.274 -0.303 -0.078
C 0.078 0.947 -0.739
C 0.471 2.192 -0.091
O 1.286 1.561 -1.105
H -1.144 -2.942 0.903
H 1.228 -0.603 0.058
H -0.716 0.924 -1.473
H 0.882 2.148 0.908
H 0.012 3.123 -0.395

13
S=C(NCl)N[C@H]1CO1 conformer 2, 0.96 kJ/mol
S 0.311 -0.549 -2.585
C -0.237 0.427 -1.368
N -0.926 1.572 -1.731
Cl -1.024 2.898 -0.637
N -0.135 0.208 -0.047
C 0.363 -0.997 0.509
C 0.653 -1.073 1.933
O -0.522 -1.689 1.373
H -0.681 1.889 -2.658
H -0.557 0.876 0.580
H 0.889 -1.595 -0.219
H 0.458 -0.209 2.556
H 1.408 -1.758 2.294

13
S=C(NCl)N[C@H]1CO1 conformer 3, 14.49 kJ/mol
S -0.698 2.568 -1.673
C -0.116 1.503 -0.558
N 0.436 1.982 0.626
Cl 1.934 1.284 1.147
N -0.222 0.163 -0.679
C -0.118 -0.781 0.376
C -0.397 -2.185 0.109
O 0.944 -1.718 0.318
H 0.569 2.981 0.550
H -0.612 -0.138 -1.556
H -0.301 -0.356 1.353
H -0.800 -2.813 0.892
H -0.618 -2.489 -0.907

13
S=C(NCl)N[C@H]1CO1 conformer 4, 14.74 kJ/mol
S 1.669 2.538 0.975
C 1.095 1.151 0.296
N 1.891 0.449 -0.612
Cl 2.007 -1.268 -0.377
N -0.140 0.657 0.493
C -0.839 -0.218 -0.398
C -1.635 -1.324 0.117
O -2.236 -0.081 -0.314
H 2.832 0.821 -0.581
H -0.720 1.190 1.121
H -0.413 -0.253 -1.392
H -1.659 -1.487 1.186
H -1.853 -2.174 -0.515

NN[C@]1(OC(F)(F)F)NCC[C@H](/C=C\C=N/O)S1

1: H19-N1-N2-C3 80°; N1-N2-C3-O4 46°; N2-C3-O4-C5 72°; C3-O4-C5-F6 86°; C11-C12-C13-C14 141°; N2 on C3 equatorial; O4 on C3 axial; C13 on C12 equatorial | 0.00
2: H19-N1-N2-C3 37°; N1-N2-C3-O4 179°; N2-C3-O4-C5 82°; C3-O4-C5-F6 -160°; C11-C12-C13-C14 143°; N2 on C3 equatorial; O4 on C3 axial; C13 on C12 equatorial | 3.17
3: H19-N1-N2-C3 -101°; N1-N2-C3-O4 -67°; N2-C3-O4-C5 -47°; C3-O4-C5-F6 76°; C11-C12-C13-C14 139°; N2 on C3 equatorial; O4 on C3 axial; C13 on C12 equatorial | 8.79
4: H19-N1-N2-C3 33°; N1-N2-C3-O4 -174°; N2-C3-O4-C5 -51°; C3-O4-C5-F6 -42°; C11-C12-C13-C14 -60°; N2 on C3 equatorial; O4 on C3 axial; C13 on C12 equatorial | 13.54
5: H19-N1-N2-C3 -138°; N1-N2-C3-O4 92°; N2-C3-O4-C5 -58°; C3-O4-C5-F6 69°; C11-C12-C13-C14 144°; N2 on C3 equatorial; O4 on C3 axial; C13 on C12 equatorial | 18.03